Calculated heats of reaction (isolated molecules, 298.15 K, ±2 kJ/mol)

reaction: type; reaction enthalpy (kJ/mol); Gibbs energy of reaction (kJ/mol)
CNC(=O)CSC + ClCl (chlorine) -> CNC(=O)CSCCl + Cl (hydrogen chloride): chlorination of a saturated carbon; -109.8; -106.3
CNC(=O)CSC + C (methane) -> CCSC + CNC=O: exchange of groups with methane; 41.8; 32.3
CNC(=O)CSC + C (methane) -> CNC(C)=O (N-methylacetamide) + CSC (dimethyl sulfide): exchange of groups with methane; 18.6; 8.2
CNC(=O)CSC + O (water) -> CN (methylamine) + CSCC(=O)O: hydrolysis of the C(=O)-N bond; 37.9; 35.6